A distorted molecule, calculated positions (Å) and forces (eV/Å, ±0.009). Atoms in the order of the SMILES, hydrogens last

**BrCc1cccc(Br)c1**

Energy above the relaxed shape: 1.848 eV

15
positions, forces
Br -0.300 2.946 1.597 -0.078 -0.160 -0.679
C -1.130 1.836 0.170 -3.302 0.394 0.780
C -0.414 0.565 0.005 0.303 3.122 -1.457
C 0.576 0.490 -0.931 2.467 1.994 -1.434
C 1.344 -0.698 -0.970 3.405 4.209 -6.097
C 1.012 -1.801 -0.360 0.895 -4.073 3.061
C 0.044 -1.651 0.672 0.678 -0.222 -2.281
Br -0.536 -3.145 1.535 -0.368 -1.180 0.981
C -0.660 -0.472 0.780 -0.580 -3.782 2.265
H -1.178 2.346 -0.818 0.059 0.182 1.132
H -2.244 1.689 0.629 2.684 0.290 -1.380
H 0.916 1.499 -1.538 -0.950 -2.903 1.517
H 2.282 -0.695 -1.809 -2.682 -0.134 2.487
H 1.705 -2.725 -0.497 -1.792 1.532 0.468
H -1.453 -0.564 1.476 -0.739 0.733 0.638

Bond to hydrogen, length, relaxed length, force on H away from its neighbour:
C2–H10 1.113 1.083 -0.924
C2–H11 1.214 1.083 -3.020
C4–H12 1.226 1.082 -3.405
C5–H13 1.258 1.080 -3.657
C6–H14 1.163 1.079 -2.340
C9–H15 1.059 1.082 0.909